Isomers, computed (isolated molecules, 298.15 K)

C8H9NO3 (±0.01 eV):

isomer: ΔH relative to the lowest isomer listed (eV)
- C#CC[C@H]1C(=O)N[C@@H]1OC(C)=O: 0.000
- C#CC[C@H]1C(=O)N[C@H]1OC(C)=O: 0.017

C7H10N2O3 (±0.01 eV):

- O=C(CC1CCC1)/N=C\[N+](=O)[O-]: 0.000
- O=C(CC1CCC1)/N=C/[N+](=O)[O-]: 0.104

C17H24N4OS (±0.04 eV):

- O=C(N[C@H]1C[C@@]23CCCC[C@H]2CNC[C@H]3CS1)c1ccncn1: 0.000
- ON[C@H]1NC[C@H]2CCCCC[C@@]2(Cc2cccc3ncsc23)N1: 1.905

C11H16OSi (±0.01 eV):

- C=C(/C=C/[Si](C)(C)C)c1ccco1: 0.000
- C=C(/C=C\[Si](C)(C)C)c1ccco1: 0.088

C7H8F2O (±0.009 eV):

- C=C(/C=C/C(F)F)[C@H]1CO1: 0.000
- C=C(/C=C\C(F)F)[C@H]1CO1: 0.147

C13H14O2 (±0.011 eV):

- C=C/C=C(/C(=O)COC)c1ccccc1: 0.000
- C=C/C=C(\C(=O)COC)c1ccccc1: 0.058

C11H15F4NO2 (±0.012 eV):

- NC(=O)[C@H]1C[C@H]2CC[C@H](F)[C@H](OC(F)(F)F)[C@@H]2C1: 0.000
- NC(=O)[C@H]1C[C@H]2CC[C@H](F)[C@@H](OC(F)(F)F)[C@H]2C1: 0.001
- NC(=O)[C@H]1C[C@H]2CC[C@@H](F)[C@@H](OC(F)(F)F)[C@@H]2C1: 0.006
- NC(=O)[C@H]1C[C@H]2CC[C@@H](F)[C@H](OC(F)(F)F)[C@H]2C1: 0.037

C6H12O2S (±0.008 eV):

- CS[C@H]1COCC[C@H]1O: 0.000
- CS[C@H]1COCC[C@@H]1O: 0.004